Conformers of C/C=C(/CO)[C@H]1NC[C@H](C#Cc2ncco2)C[C@@H]1CCO, computed (isolated molecules, atoms numbered as in the SMILES, hydrogens last, ±0.4 kJ/mol)

conformer	shape	relative energy (kJ/mol)
1	C2-C3-C4-O5 -124°; C3-C4-O5-H28 -24°; C2-C3-C6-N7 107°; C17-C18-C19-C20 64°; C18-C19-C20-O21 173°; C3 on C6 equatorial; C10 on C9 equatorial; C19 on C18 equatorial; hydrogen bond O5-H···N7 1.96 Å	0.00
2	C2-C3-C4-O5 -124°; C3-C4-O5-H28 -22°; C2-C3-C6-N7 106°; C17-C18-C19-C20 87°; C18-C19-C20-O21 -63°; C3 on C6 equatorial; C10 on C9 equatorial; C19 on C18 equatorial; hydrogen bond O5-H···N7 1.96 Å	0.93
3	C2-C3-C4-O5 -121°; C3-C4-O5-H28 -164°; C2-C3-C6-N7 91°; C17-C18-C19-C20 76°; C18-C19-C20-O21 64°; C3 on C6 equatorial; C10 on C9 equatorial; C19 on C18 equatorial; hydrogen bond N7-H···O5 2.25 Å	8.48
4	C2-C3-C4-O5 117°; C3-C4-O5-H28 -64°; C2-C3-C6-N7 -55°; C17-C18-C19-C20 60°; C18-C19-C20-O21 61°; C3 on C6 equatorial; C10 on C9 equatorial; C19 on C18 equatorial	12.13
5	C2-C3-C4-O5 -115°; C3-C4-O5-H28 50°; C2-C3-C6-N7 117°; C17-C18-C19-C20 146°; C18-C19-C20-O21 -180°; C3 on C6 equatorial; C10 on C9 equatorial; C19 on C18 equatorial; hydrogen bond N7-H···O5 2.17 Å	15.36